Cube of single atoms of H and N, H16N2, computed

Start (Å):
H (1.06, 0.08, -0.04); H (1.92, 0.12, 0.11); H (2.06, 0.85, 0.05); H (2.17, 1.91, 0.05); H (1.25, 2.20, 0.02); H (0.39, 2.25, 0.08); H (0.01, 1.33, 0.08); H (-0.04, 0.03, 1.55); H (1.42, -0.03, 2.18); H (2.09, 0.22, 2.09); H (2.15, 1.35, 2.17); H (1.86, 2.19, 2.15); H (0.85, 2.20, 2.18); H (-0.17, 1.91, 2.08); H (0.01, 1.04, 2.07); N (2.11, -0.01, 1.04); H (2.09, 2.19, 1.02); N (0.03, 2.10, 1.11)

Relaxed: 2 H3N and 5 H2 (hydrogen)
Energy released: 742 kcal/mol, ±2%

Relaxed positions (Å):
H 0.21 -0.49 -1.47
H 0.84 -0.26 -1.14
H 1.87 0.73 1.37
H 2.79 3.30 0.83
H 0.88 2.88 -1.37
H 1.26 2.29 -1.14
H -0.54 1.19 0.82
H -0.11 -1.84 2.05
H 2.70 -0.61 0.97
H 3.49 0.80 1.17
H 1.72 2.91 4.25
H 1.51 2.39 3.76
H -0.95 1.57 2.34
H 0.01 2.56 1.48
H 0.12 -1.13 2.12
N 2.64 0.39 0.81
H 2.99 3.64 1.46
N -0.18 1.59 1.68

---

House of single atoms of C, H, N and O, CH2N4O8

Start (Å):
N (-1.31, 0.03, 0.03); O (-0.14, 0.00, 0.08); N (1.05, 0.05, 0.00); O (2.07, -0.02, 0.04); H (2.31, 0.74, -0.00); C (2.39, 1.79, 0.07); O (2.27, 3.00, 0.02); H (1.60, 3.73, -0.07); O (0.70, 4.53, -0.00); O (0.04, 5.26, -0.00); N (-0.63, 4.68, -0.04); O (-1.39, 3.85, -0.07); O (-2.24, 3.17, -0.05); O (-2.29, 2.11, -0.03); N (-2.36, 1.01, 0.07)

Relaxed: HNO2, N2O, CO (carbon monoxide), HO, NO and O2
Energy released: 1786 kcal/mol, ±2%

---

Spiral of single atoms of K, K28

Start (Å):
K (-3.23, -0.09, 0.07); K (-2.64, -3.14, -0.05); K (0.31, -4.73, -0.07); K (3.39, -4.12, 0.10); K (5.65, -1.84, 0.05); K (6.43, 1.33, 0.04); K (5.37, 4.44, -0.00); K (3.18, 6.66, 0.03); K (0.07, 7.80, -0.00); K (-3.26, 7.48, 0.09); K (-5.96, 6.11, 0.02); K (-8.12, 3.75, 0.14); K (-9.25, 0.67, -0.01); K (-9.31, -2.65, -0.13); K (-8.37, -5.59, 0.05); K (-6.32, -8.19, 0.03); K (-3.57, -9.87, 0.06); K (-0.50, -10.93, 0.09); K (2.80, -11.00, 0.08); K (5.83, -9.90, 0.09); K (8.45, -8.03, 0.09); K (10.64, -5.72, -0.06); K (12.05, -2.75, -0.09); K (12.45, 0.48, 0.00); K (12.23, 3.75, 0.16); K (11.13, 6.87, 0.13); K (9.27, 9.44, -0.06); K (7.00, 11.77, -0.04)

Relaxed: K28
Energy released: 364 kcal/mol, ±2%

Heated to 2200 K, 1.5 ps at each temperature: K27 and K

---

Spring of single atoms of Be and O, Be13O12

Start (Å):
Be 2.37 0.06 -0.05
O 1.87 1.38 0.28
Be 0.59 2.12 0.65
O -0.90 2.11 1.00
O -1.89 1.19 1.27
O -2.25 -0.08 1.45
Be -1.67 -1.64 1.88
Be -0.39 -2.30 2.17
O 1.04 -2.16 2.61
Be 2.03 -1.02 2.80
Be 2.34 0.35 3.12
Be 1.63 1.68 3.42
Be 0.25 2.35 3.77
Be -1.19 1.99 4.14
O -2.08 0.95 4.35
O -2.26 -0.57 4.70
O -1.37 -1.80 4.98
O -0.00 -2.32 5.39
O 1.32 -1.80 5.54
O 2.07 -0.77 5.93
Be 2.18 0.71 6.24
O 1.26 2.00 6.43
Be -0.20 2.25 6.88
Be -1.52 1.81 7.17
Be -2.34 0.44 7.51

Relaxed: Be13O10 and O2 (oxygen)
Energy released: 1385 kcal/mol, ±2%

Heated to 2200 K, 1.5 ps at each temperature: Be13O12

---

Table of single atoms of Cl, Na and O, Na7Cl7O8

Start (Å):
O (-4.59, -3.07, -0.03); Na (-2.37, -3.06, -0.14); Cl (-0.24, -3.16, 0.03); O (1.91, -2.97, 0.11); Na (4.14, -3.08, -0.10); Cl (4.51, -1.30, -0.10); O (4.61, 0.94, 0.09); Na (4.56, 3.09, -0.01); Cl (2.51, 3.00, -0.01); O (0.16, 3.11, 0.04); Na (-1.92, 3.07, 0.05); Cl (-4.10, 3.05, 0.15); O (-4.58, 1.33, 0.03); Na (-4.49, -0.89, 0.03); Cl (-4.55, -3.07, -2.26); O (-4.46, -3.10, -4.56); Na (-4.55, 3.07, -2.30); Cl (-4.59, 3.04, -4.65); O (4.63, -3.09, -2.23); Na (4.61, -3.05, -4.58); Cl (4.56, 3.02, -2.24); O (4.47, 3.07, -4.63)

Relaxed: Na7Cl7O8
Energy released: 509 kcal/mol, ±2%

Relaxed positions (Å):
O (-2.15, -1.08, -1.80); Na (-0.42, -2.20, -1.00); Cl (2.52, -3.56, -2.32); O (1.80, -2.39, -1.36); Na (2.51, -1.65, 0.66); Cl (4.74, 0.27, 0.59); O (3.52, 0.29, 1.58); Na (1.71, 1.39, 0.84); Cl (-0.15, -1.18, 1.82); O (0.46, -0.47, 0.41); Na (-0.72, 0.71, -1.39); Cl (-3.04, 2.60, -0.63); O (-2.31, 2.16, -2.09); Na (-3.64, 0.30, -2.78); Cl (-3.20, -1.51, -0.55); O (-2.96, 1.70, -4.66); Na (-3.48, 3.59, -3.33); Cl (-5.31, 1.94, -4.01); O (4.47, -0.87, -0.46); Na (3.17, -0.68, -2.30); Cl (1.82, 1.54, -1.73); O (0.88, -0.95, -2.81)

Heated to 2200 K, 1.5 ps at each temperature: Na4Cl4O5, Na2Cl2O, NaCl and 2 O

---

Wheel of single atoms of H and O, H22O5

Start (Å):
H (2.83, -0.04, -0.03); H (2.53, 0.97, 0.02); H (2.13, 1.92, 0.07); H (1.36, 2.51, -0.12); H (0.50, 2.73, 0.02); H (-0.42, 2.77, -0.04); H (-1.38, 2.42, 0.06); H (-2.17, 1.78, -0.03); H (-2.62, 0.93, 0.08); H (-2.79, -0.05, 0.04); H (-2.63, -0.92, -0.08); H (-2.16, -1.75, -0.02); H (-1.36, -2.38, 0.03); H (-0.50, -2.81, -0.05); H (0.46, -2.62, 0.01); H (1.36, -2.50, -0.08); H (2.09, -1.77, 0.03); H (2.58, -0.95, 0.00); O (-1.81, -0.08, -0.04); O (-0.93, -0.06, 0.07); O (0.03, -0.01, -0.01); O (0.89, 0.03, -0.05); O (1.78, -0.00, 0.10); H (-0.03, -1.80, -0.01); H (-0.03, -0.92, -0.04); H (-0.05, 0.89, 0.01); H (0.08, 1.82, 0.02)

Relaxed: 2 HO2, H2O (water) and 9 H2
Energy released: 2744 kcal/mol, ±2%

Relaxed positions (Å):
H 4.93 -0.88 -0.83
H 1.61 0.23 0.52
H 4.78 3.48 -1.08
H 4.46 2.82 -1.01
H 1.56 3.09 -1.02
H -1.64 3.61 -0.14
H -1.69 3.64 0.59
H -4.99 0.40 1.29
H -5.47 0.20 0.76
H -3.56 -0.08 -0.12
H -3.99 -2.51 -0.30
H -4.71 -2.33 -0.30
H -2.25 -4.85 0.12
H -1.68 -4.37 0.12
H 0.15 -2.01 0.32
H 2.71 -2.89 -0.51
H 2.53 -3.61 -0.60
H 5.51 -1.35 -0.80
O -2.62 0.15 -0.15
O -2.35 0.55 1.08
O 0.47 1.30 1.14
O 2.81 0.75 -0.75
O 2.36 -0.21 0.05
H -0.40 -1.88 0.80
H -0.46 1.08 1.09
H 0.57 2.11 0.62
H 1.09 3.66 -0.92